Conformers (computed, gas phase, atoms numbered as in the SMILES, hydrogens last, ±0.1 kcal/mol)

**O=C(Cc1ccccc1N[C@H]1CN[C@H](S)C1)C1CCCCCC1**

{"conformer": "1", "shape": "O1-C2-C3-C4 -105°; C2-C3-C4-C5 -106°; C8-C9-N10-C11 22°; C9-N10-C11-C12 66°; N13-C14-S15-H36 57°; hydrogen bond N10-H···O1 2.14 Å; hydrogen bond N13-H···O1 2.27 Å", "relative_energy_kcal_per_mol": 0.00}
{"conformer": "2", "shape": "O1-C2-C3-C4 102°; C2-C3-C4-C5 110°; C8-C9-N10-C11 -22°; C9-N10-C11-C12 -173°; N13-C14-S15-H36 58°; hydrogen bond N10-H···O1 2.08 Å; hydrogen bond N13-H···O1 2.28 Å", "relative_energy_kcal_per_mol": 1.08}
{"conformer": "3", "shape": "O1-C2-C3-C4 -92°; C2-C3-C4-C5 -104°; C8-C9-N10-C11 7°; C9-N10-C11-C12 171°; N13-C14-S15-H36 -166°; hydrogen bond N10-H···O1 2.00 Å", "relative_energy_kcal_per_mol": 2.67}
{"conformer": "4", "shape": "O1-C2-C3-C4 73°; C2-C3-C4-C5 107°; C8-C9-N10-C11 -8°; C9-N10-C11-C12 77°; N13-C14-S15-H36 -52°; hydrogen bond N10-H···O1 1.94 Å", "relative_energy_kcal_per_mol": 2.86}
{"conformer": "5", "shape": "O1-C2-C3-C4 -21°; C2-C3-C4-C5 -110°; C8-C9-N10-C11 4°; C9-N10-C11-C12 168°; N13-C14-S15-H36 -73°; hydrogen bond N10-H···O1 2.08 Å", "relative_energy_kcal_per_mol": 5.35}

**O=C(Cc1ccccc1N[C@H]1CN[C@@H](S)C1)C1CCCCCC1**

{"conformer": "1", "shape": "O1-C2-C3-C4 -96°; C2-C3-C4-C5 -107°; C8-C9-N10-C11 10°; C9-N10-C11-C12 67°; N13-C14-S15-H36 56°; hydrogen bond N10-H···O1 2.03 Å", "relative_energy_kcal_per_mol": 0.00}
{"conformer": "2", "shape": "O1-C2-C3-C4 -80°; C2-C3-C4-C5 -109°; C8-C9-N10-C11 8°; C9-N10-C11-C12 67°; N13-C14-S15-H36 56°; hydrogen bond N10-H···O1 1.95 Å", "relative_energy_kcal_per_mol": 2.20}
{"conformer": "3", "shape": "O1-C2-C3-C4 -93°; C2-C3-C4-C5 -105°; C8-C9-N10-C11 12°; C9-N10-C11-C12 159°; N13-C14-S15-H36 -167°; hydrogen bond N10-H···O1 2.01 Å", "relative_energy_kcal_per_mol": 2.44}
{"conformer": "4", "shape": "O1-C2-C3-C4 -76°; C2-C3-C4-C5 -108°; C8-C9-N10-C11 7°; C9-N10-C11-C12 166°; N13-C14-S15-H36 -58°; hydrogen bond N10-H···O1 1.95 Å", "relative_energy_kcal_per_mol": 2.66}
{"conformer": "5", "shape": "O1-C2-C3-C4 -97°; C2-C3-C4-C5 -107°; C8-C9-N10-C11 17°; C9-N10-C11-C12 -68°; N13-C14-S15-H36 -82°; hydrogen bond N10-H···O1 2.03 Å", "relative_energy_kcal_per_mol": 2.80}

**CSCNC(=O)c1cccc(C(C)(C)C)c1**

{"conformer": "1", "shape": "C1-S2-C3-N4 65°; S2-C3-N4-C5 -102°; C3-N4-C5-O6 -7°; N4-C5-C7-C8 22°; C10-C11-C12-C13 180°", "relative_energy_kcal_per_mol": 0.00}
{"conformer": "2", "shape": "C1-S2-C3-N4 64°; S2-C3-N4-C5 -106°; C3-N4-C5-O6 -9°; N4-C5-C7-C8 -26°; C10-C11-C12-C13 1°", "relative_energy_kcal_per_mol": 0.16}
{"conformer": "3", "shape": "C1-S2-C3-N4 64°; S2-C3-N4-C5 -102°; C3-N4-C5-O6 -7°; N4-C5-C7-C8 -158°; C10-C11-C12-C13 1°", "relative_energy_kcal_per_mol": 0.26}
{"conformer": "4", "shape": "C1-S2-C3-N4 65°; S2-C3-N4-C5 -106°; C3-N4-C5-O6 -9°; N4-C5-C7-C8 152°; C10-C11-C12-C13 -3°", "relative_energy_kcal_per_mol": 0.40}

**CC(=O)COCOCC(=O)O**

{"conformer": "1", "shape": "C1-C2-C4-O5 -176°; C2-C4-O5-C6 -76°; C4-O5-C6-O7 -74°; O5-C6-O7-C8 -63°; C6-O7-C8-C9 92°", "relative_energy_kcal_per_mol": 0.00}
{"conformer": "2", "shape": "C1-C2-C4-O5 -169°; C2-C4-O5-C6 93°; C4-O5-C6-O7 -63°; O5-C6-O7-C8 -73°; C6-O7-C8-C9 -77°", "relative_energy_kcal_per_mol": 0.07}
{"conformer": "3", "shape": "C1-C2-C4-O5 173°; C2-C4-O5-C6 76°; C4-O5-C6-O7 70°; O5-C6-O7-C8 65°; C6-O7-C8-C9 178°; hydrogen bond O11-H···O7 1.92 Å", "relative_energy_kcal_per_mol": 1.35}
{"conformer": "4", "shape": "C1-C2-C4-O5 -44°; C2-C4-O5-C6 -80°; C4-O5-C6-O7 71°; O5-C6-O7-C8 82°; C6-O7-C8-C9 78°", "relative_energy_kcal_per_mol": 1.75}
{"conformer": "5", "shape": "C1-C2-C4-O5 13°; C2-C4-O5-C6 -169°; C4-O5-C6-O7 84°; O5-C6-O7-C8 62°; C6-O7-C8-C9 -93°; hydrogen bond O11-H···O7 2.05 Å", "relative_energy_kcal_per_mol": 1.79}